## Bonds broken and formed (calculated, isolated molecules, 298.15 K, bond dissociation enthalpies in kcal/mol, from a machine-learned potential, ±0.5 kcal/mol)

CC(=NO)c1ccc(N)cc1 + hydrogen chloride, Cl → CC(=NO)c1ccc(N)c(Cl)c1 + hydrogen, [H][H]; broken C-H in CC(=NO)c1ccc(N)cc1 113.0, Cl-H in hydrogen chloride, Cl 103.0; formed C-Cl in CC(=NO)c1ccc(N)c(Cl)c1 98.3, H-H in hydrogen, [H][H] 104.1; ΔH 216.0 - 202.4 = 13.6 kcal/mol

CC(=NO)c1ccccc1 + hydrogen sulfide, S → CC(S)=NO + benzene, c1ccccc1; broken C-C in CC(=NO)c1ccccc1 109.6, S-H in hydrogen sulfide, S 90.9; formed C-S in CC(S)=NO 84.1, C-H in benzene, c1ccccc1 112.6; ΔH 200.5 - 196.7 = 3.8 kcal/mol